Distorted molecules, computed positions (Å), relaxed positions (Å), forces (eV/Å, ±0.009) and work on the way back, half of force times distance (eV). Atoms in the order of the SMILES, hydrogens last

CN(C)C1=CCC[C@@H]1Br:

atom x y z x0 y0 z0 Fx Fy Fz work
C1 0.989 -1.652 -1.479 0.989 -1.652 -1.479 3.036 1.753 0.395 0.000
N2 0.688 -0.273 -1.169 0.688 -0.273 -1.169 0.062 0.099 0.005 0.000
C3 1.801 0.639 -1.355 1.801 0.639 -1.355 -0.029 -0.006 0.006 0.000
C4 -0.109 -0.080 -0.057 -0.109 -0.080 -0.057 -0.022 -0.001 0.007 0.000
C5 -0.781 -1.004 0.663 -0.781 -1.004 0.663 0.018 0.032 -0.001 0.000
C6 -1.702 -0.367 1.664 -1.702 -0.367 1.664 0.013 -0.022 -0.003 0.000
C7 -1.159 1.064 1.754 -1.159 1.064 1.754 0.013 -0.012 -0.012 0.000
C8 -0.451 1.297 0.425 -0.451 1.297 0.425 -0.010 0.001 -0.009 0.000
Br9 -1.647 2.168 -0.892 -1.647 2.168 -0.892 0.001 0.003 -0.003 0.000
H10 1.578 -2.141 -0.692 1.578 -2.141 -0.692 0.073 0.035 0.009 0.000
H11 1.549 -1.691 -2.411 1.549 -1.691 -2.411 0.042 0.020 0.032 0.000
H12 0.136 -2.163 -1.600 0.062 -2.207 -1.611 -3.194 -1.900 -0.438 0.162
H13 2.577 0.524 -0.587 2.577 0.524 -0.587 0.015 -0.002 0.009 0.000
H14 1.447 1.667 -1.351 1.447 1.667 -1.351 0.002 0.010 -0.002 0.000
H15 2.248 0.447 -2.327 2.248 0.447 -2.327 0.000 0.000 -0.002 0.000
H16 -0.732 -2.069 0.501 -0.732 -2.069 0.501 -0.006 -0.025 -0.008 0.000
H17 -2.735 -0.376 1.307 -2.735 -0.376 1.307 -0.005 0.001 -0.002 0.000
H18 -1.690 -0.867 2.632 -1.690 -0.867 2.632 -0.002 0.002 0.008 0.000
H19 -0.402 1.112 2.539 -0.402 1.112 2.539 -0.009 0.000 -0.007 0.000
H20 -1.914 1.818 1.958 -1.914 1.818 1.958 -0.008 0.009 0.011 0.000
H21 0.382 1.987 0.490 0.382 1.987 0.490 0.014 0.005 0.006 0.000

Sum of the work: 0.162 eV. Energy above the relaxed shape: 0.150 eV

COC(=O)[C@@H]1C[C@H]1CO:

atom x y z x0 y0 z0 Fx Fy Fz work
C1 1.593 -0.238 -3.010 1.594 -0.328 -2.961 -1.311 -11.085 2.198 0.552
O2 1.333 -0.622 -1.601 1.315 -0.596 -1.582 2.294 -1.014 2.238 -0.013
C3 0.125 -0.301 -1.015 0.085 -0.232 -1.186 4.084 0.205 -6.891 0.515
O4 -0.543 0.234 -1.840 -0.726 0.283 -1.915 -4.224 2.012 -0.208 0.444
C5 -0.099 -0.674 0.265 -0.132 -0.534 0.244 -7.722 4.288 0.659 0.421
C6 -1.645 -0.788 0.582 -1.552 -0.810 0.680 4.787 0.874 4.914 0.454
C7 -0.948 0.766 1.074 -0.920 0.484 1.046 0.766 -10.189 -0.107 1.449
C8 -0.387 0.845 2.437 -0.490 0.726 2.462 -33.856 -21.152 -3.110 2.963
O9 0.473 1.382 2.628 0.600 1.627 2.555 33.645 21.532 5.813 4.562
H10 0.847 -0.940 -3.514 0.903 -0.873 -3.597 0.729 1.929 -0.260 0.096
H11 1.523 0.689 -3.052 1.501 0.736 -3.165 -0.677 8.081 -1.281 0.270
H12 2.546 -0.733 -3.179 2.612 -0.664 -3.122 0.252 0.753 -0.037 0.033
H13 0.486 -1.217 0.809 0.666 -1.065 0.742 3.545 -2.743 3.086 0.007
H14 -1.720 -1.569 1.435 -1.678 -1.553 1.454 -0.245 1.747 -1.287 -0.003
H15 -2.407 -0.835 -0.108 -2.297 -0.799 -0.101 -1.082 0.361 -1.747 -0.059
H16 -1.288 1.402 0.398 -1.238 1.352 0.486 -0.865 3.319 -2.675 -0.222
H17 -0.293 -0.349 3.038 -0.248 -0.231 2.936 -1.050 1.524 -1.839 0.160
H18 -1.337 1.244 2.980 -1.298 1.183 3.030 0.652 -0.430 0.097 0.028
H19 1.106 1.454 1.896 1.304 1.295 1.993 0.279 -0.013 0.436 0.050

Sum of the work: 11.705 eV. Energy above the relaxed shape: 10.014 eV

O=C/C=C/c1ccc(C(F)(F)F)cc1:

atom x y z x0 y0 z0 Fx Fy Fz work
O1 -1.160 -4.692 -2.398 -1.185 -4.679 -2.391 -0.781 1.815 1.015 0.025
C2 -1.582 -3.679 -1.825 -1.564 -3.683 -1.816 1.607 -0.961 -0.706 0.013
C3 -0.698 -2.574 -1.335 -0.672 -2.625 -1.336 2.608 -4.753 -2.621 0.156
C4 -1.170 -1.584 -0.690 -1.184 -1.552 -0.714 -3.439 4.108 2.131 0.064
C5 -0.461 -0.410 -0.144 -0.448 -0.406 -0.178 1.423 -0.637 -0.473 0.016
C6 0.944 -0.309 -0.237 0.947 -0.311 -0.238 0.757 -1.000 -0.234 0.002
C7 1.645 0.779 0.281 1.601 0.794 0.281 -3.431 0.388 0.411 0.078
C8 0.876 1.804 0.876 0.867 1.822 0.867 0.191 0.142 -0.038 0.001
C9 1.559 3.008 1.483 1.569 3.002 1.470 1.403 0.375 -0.287 0.008
F10 2.817 3.219 0.916 2.785 3.183 0.948 -1.714 -0.341 0.795 0.046
F11 1.772 2.837 2.816 1.729 2.856 2.793 -0.281 0.360 -1.067 0.022
F12 0.869 4.157 1.300 0.881 4.134 1.288 0.431 -0.921 0.362 0.011
C13 -0.531 1.719 0.944 -0.519 1.744 0.937 1.527 2.830 1.153 0.041
C14 -1.142 0.642 0.447 -1.167 0.634 0.417 -1.730 -1.778 -0.724 0.040
H15 -2.636 -3.522 -1.627 -2.639 -3.517 -1.617 -0.626 -0.092 0.006 0.001
H16 0.386 -2.793 -1.542 0.386 -2.762 -1.517 -1.139 0.536 0.307 0.012
H17 -2.314 -1.518 -0.597 -2.262 -1.513 -0.588 1.667 -0.165 0.014 0.043
H18 1.563 -1.131 -0.689 1.525 -1.101 -0.692 -0.919 0.875 0.415 0.030
H19 2.668 0.841 0.208 2.677 0.863 0.230 2.098 0.179 -0.086 0.010
H20 -1.115 2.569 1.378 -1.084 2.546 1.389 0.679 -0.970 -0.410 0.019
H21 -2.213 0.572 0.493 -2.246 0.571 0.468 -0.331 0.010 0.036 0.005

Sum of the work: 0.644 eV. Energy above the relaxed shape: 0.642 eV

COC(=O)C1COOC1:

atom x y z x0 y0 z0 Fx Fy Fz work
C1 -0.651 -2.497 1.241 -0.651 -2.497 1.241 0.002 -0.028 0.048 0.000
O2 0.146 -1.378 0.833 0.146 -1.378 0.833 -0.020 0.025 -0.007 0.000
C3 -0.557 -0.280 0.513 -0.557 -0.280 0.513 0.064 -0.071 -0.003 0.000
O4 -1.757 -0.217 0.561 -1.757 -0.217 0.561 -0.032 0.017 -0.003 0.000
C5 0.376 0.830 0.097 0.376 0.830 0.097 0.194 0.006 0.076 0.000
C6 -0.338 2.048 -0.487 -0.338 2.048 -0.487 -0.007 0.027 0.046 0.000
O7 -0.091 1.975 -1.886 -0.091 1.975 -1.886 -0.068 -0.047 0.029 0.000
O8 1.303 1.562 -1.919 1.303 1.562 -1.919 0.360 -0.194 0.081 0.000
C9 1.278 0.419 -1.082 1.278 0.419 -1.082 3.556 -0.491 1.000 0.000
H10 -1.220 -2.249 2.134 -1.220 -2.249 2.134 0.012 0.001 -0.023 0.000
H11 -1.337 -2.781 0.448 -1.337 -2.781 0.448 -0.002 0.003 -0.012 0.000
H12 0.053 -3.296 1.444 0.053 -3.296 1.444 -0.015 0.022 -0.007 0.000
H13 0.977 1.100 0.964 0.977 1.100 0.964 -0.033 -0.004 -0.009 0.000
H14 -1.415 2.003 -0.356 -1.415 2.003 -0.356 0.005 -0.006 -0.001 0.000
H15 0.070 2.976 -0.086 0.070 2.976 -0.086 -0.004 -0.006 -0.004 0.000
H16 2.614 0.156 -0.712 2.306 0.216 -0.797 -4.319 0.837 -1.258 0.744
H17 0.860 -0.433 -1.621 0.860 -0.433 -1.621 0.307 -0.088 0.047 0.000

Sum of the work: 0.744 eV. Energy above the relaxed shape: 1.008 eV